Bond strengths of C=C(CN)C1CO1, computed (isolated molecules, 298.15 K, ±1.8 kJ/mol)

bond  radicals formed          bond dissociation enthalpy (kJ/mol)
C-H   [CH]=C(CN)C1CO1 + [H]    472
C-C   C=[C]CN + [CH]1CO1       439
C-H   C=C(CN)C1[CH]O1 + [H]    437
N-H   C=C(C[NH])C1CO1 + [H]    421
C-H   C=C(CN)[C]1CO1 + [H]     395
C-C   C=[C]C1CO1 + [CH2]N      387
C-H   C=C([CH]N)C1CO1 + [H]    326
C-N   [CH2]C(=C)C1CO1 + [NH2]  300